Relaxed molecules: computed positions (Å); atoms in the order of the SMILES, hydrogens last

atom x y z
N1 -1.219 2.312 0.864
C2 -1.016 1.301 0.342
C3 -0.783 0.019 -0.331
C4 0.553 -0.513 -0.069
C5 1.650 -0.963 0.140
Br6 3.282 -1.631 0.449
H7 -1.541 -0.689 0.006
H8 -0.926 0.163 -1.402

Bonds of each atom but hydrogen, with their lengths:
N1: C2 1.156
C2: N1 1.156, C3 1.467
C3: C2 1.467, C4 1.462, H7 1.091, H8 1.090
C4: C3 1.462, C5 1.204
C5: C4 1.204, Br6 1.790
Br6: C5 1.790

Triple bonds: N1#C2, C4#C5

SMILES: N#CCC#CBr


atom x y z
C1 0.339 0.348 -3.458
C2 1.245 -0.494 -2.958
O3 1.468 -0.827 -1.663
C4 0.614 -0.218 -0.688
C5 0.700 -1.127 0.500
C6 -0.282 -1.524 1.309
S7 -1.999 -1.103 1.165
C8 -2.200 -0.612 2.885
O9 -2.139 0.126 0.348
C10 1.124 1.171 -0.380
C11 0.690 1.904 0.801
O12 1.988 1.300 0.753
H13 0.303 0.471 -4.528
H14 -0.365 0.906 -2.860
H15 1.936 -1.026 -3.598
H16 -0.403 -0.160 -1.068
H17 1.697 -1.500 0.694
H18 -0.085 -2.229 2.109
H19 -3.235 -0.297 2.995
H20 -1.998 -1.465 3.531
H21 -1.524 0.213 3.100
H22 1.449 1.729 -1.250
H23 0.687 2.985 0.781
H24 -0.012 1.433 1.476

Bonds of each atom but hydrogen, with their lengths:
C1: C2 1.334, H13 1.078, H14 1.079
C2: C1 1.334, O3 1.356, H15 1.082
O3: C2 1.356, C4 1.432
C4: O3 1.432, C5 1.498, C10 1.511, H16 1.087
C5: C4 1.498, C6 1.333, H17 1.082
C6: C5 1.333, S7 1.774, H18 1.084
S7: C6 1.774, C8 1.800, O9 1.482
C8: S7 1.800, H19 1.087, H20 1.089, H21 1.088
O9: S7 1.482
C10: C4 1.511, C11 1.456, O12 1.431, H22 1.083
C11: C10 1.456, O12 1.432, H23 1.081, H24 1.082
O12: C10 1.431, C11 1.432

Double bonds: C1=C2, C5=C6, S7=O9

SMILES: C=CO[C@@H](/C=C\[S@@](C)=O)[C@H]1CO1


atom x y z
C1 3.926 -0.045 -2.015
C2 2.744 0.009 -1.081
O3 1.567 -0.127 -1.866
C4 0.392 -0.107 -1.197
C5 0.185 0.022 0.121
Si6 -1.514 0.026 0.859
C7 -1.667 -1.385 2.076
C8 -1.791 1.634 1.770
C9 -2.791 -0.168 -0.491
H10 4.851 0.058 -1.451
H11 3.947 -0.993 -2.549
H12 3.872 0.761 -2.745
H13 2.782 -0.800 -0.346
H14 2.708 0.957 -0.538
H15 -0.423 -0.213 -1.902
H16 1.045 0.125 0.776
H17 -1.565 -2.348 1.574
H18 -0.893 -1.326 2.841
H19 -2.635 -1.368 2.581
H20 -1.705 2.488 1.097
H21 -2.780 1.663 2.231
H22 -1.053 1.761 2.563
H23 -3.792 -0.198 -0.059
H24 -2.645 -1.092 -1.052
H25 -2.762 0.664 -1.196

Bonds of each atom but hydrogen, with their lengths:
C1: C2 1.507, H10 1.088, H11 1.088, H12 1.089
C2: C1 1.507, O3 1.421, H13 1.094, H14 1.093
O3: C2 1.421, C4 1.352
C4: O3 1.352, C5 1.340, H15 1.083
C5: C4 1.340, Si6 1.852, H16 1.086
Si6: C5 1.852, C7 1.870, C8 1.869, C9 1.868
C7: Si6 1.870, H17 1.091, H18 1.090, H19 1.092
C8: Si6 1.869, H20 1.091, H21 1.092, H22 1.091
C9: Si6 1.868, H23 1.091, H24 1.091, H25 1.091

Double bond: C4=C5

SMILES: CCO/C=C/[Si](C)(C)C


atom x y z
F1 -1.207 -3.554 -1.081
C2 -1.235 -2.238 -1.505
O3 -0.057 -1.606 -1.183
C4 0.077 -1.342 0.202
O5 -0.826 -0.364 0.634
C6 -0.469 0.949 0.219
C7 0.547 1.556 1.134
C8 1.507 2.541 0.640
O9 1.912 1.194 0.892
H10 -2.094 -1.771 -1.022
H11 -1.319 -2.241 -2.587
H12 -0.146 -2.237 0.779
H13 1.109 -1.030 0.335
H14 -1.387 1.535 0.253
H15 -0.093 0.940 -0.807
H16 0.280 1.574 2.184
H17 1.913 3.275 1.322
H18 1.488 2.820 -0.406

Bonds of each atom but hydrogen, with their lengths:
F1: C2 1.383
C2: F1 1.383, O3 1.375, H10 1.091, H11 1.085
O3: C2 1.375, C4 1.416
C4: O3 1.416, O5 1.399, H12 1.088, H13 1.086
O5: C4 1.399, C6 1.423
C6: O5 1.423, C7 1.496, H14 1.090, H15 1.093
C7: C6 1.496, C8 1.461, O9 1.433, H16 1.084
C8: C7 1.461, O9 1.429, H17 1.081, H18 1.083
O9: C7 1.433, C8 1.429

SMILES: FCOCOC[C@@H]1CO1


atom x y z
C1 1.124 -1.083 2.364
C2 1.671 -1.869 1.441
C3 2.101 -1.415 0.072
N4 2.036 0.014 -0.136
C5 3.183 0.784 0.306
C6 0.911 0.666 -0.553
O7 0.860 1.884 -0.630
C8 -0.278 -0.199 -0.938
C9 -1.531 0.626 -1.111
C10 -2.186 1.246 0.142
C11 -3.564 0.932 -0.483
C12 -2.861 -0.112 -1.379
H13 0.959 -0.029 2.179
H14 0.830 -1.475 3.326
H15 1.826 -2.922 1.651
H16 3.134 -1.726 -0.099
H17 1.507 -1.929 -0.683
H18 4.074 0.470 -0.238
H19 2.986 1.832 0.110
H20 3.356 0.641 1.373
H21 -0.038 -0.726 -1.867
H22 -0.446 -0.962 -0.174
H23 -1.369 1.404 -1.856
H24 -2.003 0.622 1.019
H25 -1.941 2.278 0.379
H26 -4.358 0.587 0.175
H27 -3.928 1.773 -1.071
H28 -3.193 -0.215 -2.411
H29 -2.861 -1.094 -0.905

Bonds of each atom but hydrogen, with their lengths:
C1: C2 1.330, H13 1.083, H14 1.080
C2: C1 1.330, C3 1.505, H15 1.085
C3: C2 1.505, N4 1.446, H16 1.092, H17 1.090
N4: C3 1.446, C5 1.450, C6 1.366
C5: N4 1.450, H18 1.090, H19 1.084, H20 1.090
C6: N4 1.366, O7 1.221, C8 1.520
O7: C6 1.221
C8: C6 1.520, C9 1.510, H21 1.095, H22 1.093
C9: C8 1.510, C10 1.544, C12 1.544, H23 1.089
C10: C9 1.544, C11 1.545, H24 1.092, H25 1.087
C11: C10 1.545, C12 1.545, H26 1.087, H27 1.089
C12: C9 1.544, C11 1.545, H28 1.089, H29 1.090

Double bonds: C1=C2, C6=O7

SMILES: C=CCN(C)C(=O)CC1CCC1


atom x y z
C1 1.251 -1.141 1.329
P2 2.178 -0.461 -0.099
C3 1.441 -1.482 -1.438
C4 1.242 1.120 -0.360
N5 -0.198 1.013 -0.416
C6 -0.976 1.297 0.650
O7 -0.549 1.716 1.713
C8 -2.476 1.115 0.468
S9 -3.041 0.054 -0.887
H10 0.179 -1.190 1.134
H11 1.420 -0.519 2.207
H12 1.618 -2.145 1.539
H13 0.350 -1.487 -1.405
H14 1.772 -1.118 -2.410
H15 1.791 -2.508 -1.329
H16 1.610 1.579 -1.279
H17 1.485 1.786 0.467
H18 -0.650 0.611 -1.221
H19 -2.882 0.774 1.415
H20 -2.905 2.096 0.266
H21 -2.659 -1.108 -0.343

Bonds of each atom but hydrogen, with their lengths:
C1: P2 1.833, H10 1.091, H11 1.089, H12 1.089
P2: C1 1.833, C3 1.838, C4 1.856
C3: P2 1.838, H13 1.092, H14 1.089, H15 1.090
C4: P2 1.856, N5 1.445, H16 1.091, H17 1.089
N5: C4 1.445, C6 1.350, H18 1.007
C6: N5 1.350, O7 1.220, C8 1.522
O7: C6 1.220
C8: C6 1.522, S9 1.811, H19 1.085, H20 1.090
S9: C8 1.811, H21 1.339

Double bond: C6=O7

SMILES: CP(C)CNC(=O)CS